Computed reaction energies (isolated molecules, 298.15 K, ±0.6 to 1.3 kcal/mol)

reaction: reaction enthalpy (kcal/mol), ΔG (kcal/mol)
Cc1ccc(F)cc1C(C)(C)C + chlorine (ClCl) -> Cc1ccc(F)c(Cl)c1C(C)(C)C + hydrogen chloride (Cl): -17.4, -16.6
Cc1ccc(F)cc1NOC(F)(F)F + chlorine (ClCl) -> Fc1ccc(CCl)c(NOC(F)(F)F)c1 + hydrogen chloride (Cl): -28.4, -27.6
Cc1ccc(N(C)C)c([Si](C)(C)C)c1 + nitric acid (O[N+](=O)[O-]) -> Cc1cc([N+](=O)[O-])c(N(C)C)c([Si](C)(C)C)c1 + water (O): -26.0, -24.2
Cc1ccc(NC(=O)CN=Cc2ccncc2)c([N+](=O)[O-])c1Cl + nitric acid (O[N+](=O)[O-]) -> Cc1cc([N+](=O)[O-])c(NC(=O)CN=Cc2ccncc2)c([N+](=O)[O-])c1Cl + water (O): -21.8, -19.5
Cc1ccc(NN)c(COC(F)(F)F)c1 + chlorine (ClCl) -> Cc1ccc(NN)c(COC(F)(F)F)c1Cl + hydrogen chloride (Cl): -29.0, -27.6
Cc1ccc(NN)cc1C(O)c1cncnc1F + chlorine (ClCl) -> Cc1cc(Cl)c(NN)cc1C(O)c1cncnc1F + hydrogen chloride (Cl): -30.5, -29.5
Cc1ccc(NN)nc1 + chlorine (ClCl) -> Cc1cnc(NN)cc1Cl + hydrogen chloride (Cl): -30.3, -29.4
Cc1ccc(NO)cc1Nc1cccc(S(C)(=O)=O)n1 + chlorine (ClCl) -> CS(=O)(=O)c1cccc(Nc2cc(NO)ccc2CCl)n1 + hydrogen chloride (Cl): -27.4, -26.9
Cc1ccc(NO)nc1 + nitric acid (O[N+](=O)[O-]) -> Cc1cnc(NO)cc1[N+](=O)[O-] + water (O): -27.1, -25.0
Cc1ccc(NS(=O)(=O)C2(S(C)(=O)=O)CCCCCC2N(C)C)[nH]1 + nitric acid (O[N+](=O)[O-]) -> Cc1cc([N+](=O)[O-])c(NS(=O)(=O)C2(S(C)(=O)=O)CCCCCC2N(C)C)[nH]1 + water (O): -30.8, -27.7
Cc1ccc(O)c(O)c1 + chlorine (ClCl) -> Cc1cc(O)c(O)c(Cl)c1 + hydrogen chloride (Cl): -30.9, -30.1